Computed effects of one substituent (isolated molecules, 298.15 K, ±0.6 kcal/mol)

Bond dissociation enthalpy

| substituent | molecule | product | bond dissociation enthalpy (kcal/mol) |
| --- | --- | --- | --- |
| bromo | COCCCBr | COC[CH]CBr + [H] | 97.5 |
| hydroxymethyl | COCCCCO | COC[CH]CCO + [H] | 98.6 |
| mercapto | COCCCS | COC[CH]CS + [H] | 98.9 |
| methylthio | COCCCSC | COC[CH]CSC + [H] | 98.9 |
| methylsulfinyl | COCCCS(C)=O | COC[CH]CS(C)=O + [H] | 98.9 |
| methylsulfonyl | COCCCS(C)(=O)=O | COC[CH]CS(C)(=O)=O + [H] | 98.9 |
| carbamoyl | COCCCC(N)=O | COC[CH]CC(N)=O + [H] | 99.1 |
| aminomethyl | COCCCCN | COC[CH]CCN + [H] | 99.1 |
| tert-butyl | COCCCC(C)(C)C | COC[CH]CC(C)(C)C + [H] | 99.2 |
| isopropyl | COCCCC(C)C | COC[CH]CC(C)C + [H] | 99.5 |
| chloro | COCCCCl | COC[CH]CCl + [H] | 99.6 |
| H | CCCOC | C[CH]COC + [H] | 99.7 |
| dimethylamino | COCCCN(C)C | COC[CH]CN(C)C + [H] | 99.8 |
| ethyl | CCCCCOC | CCC[CH]COC + [H] | 99.9 |
| cyclopropyl | COCCCC1CC1 | COC[CH]CC1CC1 + [H] | 100.0 |
| methyl | CCCCOC | CC[CH]COC + [H] | 100.1 |
| benzyl | COCCCCc1ccccc1 | COC[CH]CCc1ccccc1 + [H] | 100.1 |
| 2-oxopropyl | COCCCCC(C)=O | COC[CH]CCC(C)=O + [H] | 100.2 |
| chloromethyl | COCCCCCl | COC[CH]CCCl + [H] | 100.2 |
| methoxymethyl | COCCCCOC | COC[CH]CCOC + [H] | 100.2 |
| formyl | COCCCC=O | COC[CH]CC=O + [H] | 100.3 |
| propargyl | C#CCCCCOC | C#CCC[CH]COC + [H] | 100.3 |
| nitro | COCCC[N+](=O)[O-] | COC[CH]C[N+](=O)[O-] + [H] | 100.4 |
| carboxy | COCCCC(=O)O | COC[CH]CC(=O)O + [H] | 100.4 |
| phenyl | COCCCc1ccccc1 | COC[CH]Cc1ccccc1 + [H] | 100.4 |
| vinyl | C=CCCCOC | C=CC[CH]COC + [H] | 100.4 |
| amino | COCCCN | COC[CH]CN + [H] | 100.7 |
| methoxycarbonyl | COCCCC(=O)OC | COC[CH]CC(=O)OC + [H] | 100.8 |
| trifluoromethyl | COCCCC(F)(F)F | COC[CH]CC(F)(F)F + [H] | 100.8 |
| acetyl | COCCCC(C)=O | COC[CH]CC(C)=O + [H] | 101.0 |
| hydroxy | COCCCO | COC[CH]CO + [H] | 101.1 |
| acetamido | COCCCNC(C)=O | COC[CH]CNC(C)=O + [H] | 101.2 |
| acetoxy | COCCCOC(C)=O | COC[CH]COC(C)=O + [H] | 101.3 |
| ethynyl | C#CCCCOC | C#CC[CH]COC + [H] | 101.4 |
| methoxy | COCCCOC | COC[CH]COC + [H] | 101.6 |
| fluoro | COCCCF | COC[CH]CF + [H] | 101.7 |
| cyano | COCCCC#N | COC[CH]CC#N + [H] | 101.9 |

Hydrolysis of the sulfonate or sulfate with O

| substituent | molecule | product | reaction enthalpy (kcal/mol) |
| --- | --- | --- | --- |
| nitro | O=[N+]([O-])COS(=O)(=O)c1ccccc1 | O=S(=O)(O)c1ccccc1 + O=[N+]([O-])CO | -1.2 |
| methylsulfinyl | CS(=O)COS(=O)(=O)c1ccccc1 | CS(=O)CO + O=S(=O)(O)c1ccccc1 | -0.8 |
| methylsulfonyl | CS(=O)(=O)COS(=O)(=O)c1ccccc1 | CS(=O)(=O)CO + O=S(=O)(O)c1ccccc1 | -0.5 |
| fluoro | O=S(=O)(OCF)c1ccccc1 | O=S(=O)(O)c1ccccc1 + OCF | 0.6 |
| acetoxy | CC(=O)OCOS(=O)(=O)c1ccccc1 | CC(=O)OCO + O=S(=O)(O)c1ccccc1 | 0.7 |
| formyl | O=CCOS(=O)(=O)c1ccccc1 | O=CCO + O=S(=O)(O)c1ccccc1 | 0.9 |
| chloro | O=S(=O)(OCCl)c1ccccc1 | O=S(=O)(O)c1ccccc1 + OCCl | 1.1 |
| bromo | O=S(=O)(OCBr)c1ccccc1 | O=S(=O)(O)c1ccccc1 + OCBr | 1.2 |
| trifluoromethyl | O=S(=O)(OCC(F)(F)F)c1ccccc1 | O=S(=O)(O)c1ccccc1 + OCC(F)(F)F | 1.2 |
| trifluoromethoxy | O=S(=O)(OCOC(F)(F)F)c1ccccc1 | O=S(=O)(O)c1ccccc1 + OCOC(F)(F)F | 1.2 |
| acetyl | CC(=O)COS(=O)(=O)c1ccccc1 | CC(=O)CO + O=S(=O)(O)c1ccccc1 | 1.2 |
| cyano | N#CCOS(=O)(=O)c1ccccc1 | N#CCO + O=S(=O)(O)c1ccccc1 | 2.4 |
| mercapto | O=S(=O)(OCS)c1ccccc1 | O=S(=O)(O)c1ccccc1 + OCS | 2.5 |
| methylthio | CSCOS(=O)(=O)c1ccccc1 | CSCO + O=S(=O)(O)c1ccccc1 | 3.0 |
| fluoromethyl | O=S(=O)(OCCF)c1ccccc1 | O=S(=O)(O)c1ccccc1 + OCCF | 3.3 |
| carboxymethyl | O=C(O)CCOS(=O)(=O)c1ccccc1 | O=C(O)CCO + O=S(=O)(O)c1ccccc1 | 3.4 |
| ethynyl | C#CCOS(=O)(=O)c1ccccc1 | C#CCO + O=S(=O)(O)c1ccccc1 | 3.6 |
| hydroxy | O=S(=O)(OCO)c1ccccc1 | O=S(=O)(O)c1ccccc1 + OCO | 4.0 |
| acetamido | CC(=O)NCOS(=O)(=O)c1ccccc1 | CC(=O)NCO + O=S(=O)(O)c1ccccc1 | 4.0 |
| aminomethyl | NCCOS(=O)(=O)c1ccccc1 | NCCO + O=S(=O)(O)c1ccccc1 | 4.1 |
| phenoxy | O=S(=O)(OCOc1ccccc1)c1ccccc1 | O=S(=O)(O)c1ccccc1 + OCOc1ccccc1 | 4.4 |
| allyl | C=CCCOS(=O)(=O)c1ccccc1 | C=CCCO + O=S(=O)(O)c1ccccc1 | 4.8 |
| propynyl | CC#CCOS(=O)(=O)c1ccccc1 | CC#CCO + O=S(=O)(O)c1ccccc1 | 4.9 |
| hydroxymethyl | O=S(=O)(OCCO)c1ccccc1 | O=S(=O)(O)c1ccccc1 + OCCO | 5.1 |
| H | COS(=O)(=O)c1ccccc1 | CO + O=S(=O)(O)c1ccccc1 | 5.6 |
| isopropenyl | C=C(C)COS(=O)(=O)c1ccccc1 | C=C(C)CO + O=S(=O)(O)c1ccccc1 | 5.7 |
| dihydroxyboryl | O=S(=O)(OCB(O)O)c1ccccc1 | O=S(=O)(O)c1ccccc1 + OCB(O)O | 5.8 |
| methyl | CCOS(=O)(=O)c1ccccc1 | CCO + O=S(=O)(O)c1ccccc1 | 6.0 |
| 4-pyridyl | O=S(=O)(OCc1ccncc1)c1ccccc1 | O=S(=O)(O)c1ccccc1 + OCc1ccncc1 | 6.1 |
| silyl | O=S(=O)(OC[SiH3])c1ccccc1 | O=S(=O)(O)c1ccccc1 + OC[SiH3] | 6.3 |
| cyclobutyl | O=S(=O)(OCC1CCC1)c1ccccc1 | O=S(=O)(O)c1ccccc1 + OCC1CCC1 | 6.4 |
| ethyl | CCCOS(=O)(=O)c1ccccc1 | CCCO + O=S(=O)(O)c1ccccc1 | 6.5 |
| isopropyl | CC(C)COS(=O)(=O)c1ccccc1 | CC(C)CO + O=S(=O)(O)c1ccccc1 | 6.6 |
| tert-butyl | CC(C)(C)COS(=O)(=O)c1ccccc1 | CC(C)(C)CO + O=S(=O)(O)c1ccccc1 | 6.7 |
| phenyl | O=S(=O)(OCc1ccccc1)c1ccccc1 | O=S(=O)(O)c1ccccc1 + OCc1ccccc1 | 6.8 |
| 4-methylphenyl | Cc1ccc(COS(=O)(=O)c2ccccc2)cc1 | Cc1ccc(CO)cc1 + O=S(=O)(O)c1ccccc1 | 7.2 |
| 4-aminophenyl | Nc1ccc(COS(=O)(=O)c2ccccc2)cc1 | Nc1ccc(CO)cc1 + O=S(=O)(O)c1ccccc1 | 7.5 |
| 4-fluorophenyl | O=S(=O)(OCc1ccc(F)cc1)c1ccccc1 | O=S(=O)(O)c1ccccc1 + OCc1ccc(F)cc1 | 7.7 |
| 4-chlorophenyl | O=S(=O)(OCc1ccc(Cl)cc1)c1ccccc1 | O=S(=O)(O)c1ccccc1 + OCc1ccc(Cl)cc1 | 7.8 |
| trimethylsilyl | C[Si](C)(C)COS(=O)(=O)c1ccccc1 | C[Si](C)(C)CO + O=S(=O)(O)c1ccccc1 | 7.8 |

Imine formation with methylamine with CN

| substituent | molecule | product | reaction enthalpy (kcal/mol) |
| --- | --- | --- | --- |
| vinyl | C=CCC(=O)CP(=O)(OC)OC | C=CCC(CP(=O)(OC)OC)=NC + O | -1.1 |
| cyclopropyl | COP(=O)(CC(=O)CC1CC1)OC | CN=C(CC1CC1)CP(=O)(OC)OC + O | -0.9 |
| benzyl | COP(=O)(CC(=O)CCc1ccccc1)OC | CN=C(CCc1ccccc1)CP(=O)(OC)OC + O | -0.7 |
| acetamido | COP(=O)(CC(=O)CNC(C)=O)OC | CN=C(CNC(C)=O)CP(=O)(OC)OC + O | -0.6 |
| mercapto | COP(=O)(CC(=O)CS)OC | CN=C(CS)CP(=O)(OC)OC + O | -0.5 |
| H | COP(=O)(CC(C)=O)OC | CN=C(C)CP(=O)(OC)OC + O | -0.4 |
| methylthio | COP(=O)(CC(=O)CSC)OC | CN=C(CSC)CP(=O)(OC)OC + O | 0.9 |
| tert-butyl | COP(=O)(CC(=O)CC(C)(C)C)OC | CN=C(CC(C)(C)C)CP(=O)(OC)OC + O | 1.3 |